## Electron affinities of radicals, computed (gas phase, 298.15 K, ±0.6 kcal/mol)

radical: anion | electron affinity (kcal/mol)
COc1ccc(C(Br)C[CH]C(C)=O)cc1: COc1ccc(C(Br)C[CH-]C(C)=O)cc1 | 50.7
[CH2]C(=O)CCC(Br)c1ccc(OC)cc1: [CH2-]C(=O)CCC(Br)c1ccc(OC)cc1 | 51.9
COc1ccc(C(Br)C[CH]C=O)cc1: COc1ccc(C(Br)C[CH-]C=O)cc1 | 52.5